# Computed torsional profiles of CC(=O)/N=C/O (isolated molecules, the rest relaxed at each angle, atoms numbered as in the SMILES, hydrogens last, machine-learned potential, ±0.004 eV)

{"c1_c2_n4_c5_angle_degrees": -120, "relative_energy_ev": 0.041}
{"c1_c2_n4_c5_angle_degrees": -60, "relative_energy_ev": 0.142}
{"c1_c2_n4_c5_angle_degrees": 0, "relative_energy_ev": 0.194}
{"c1_c2_n4_c5_angle_degrees": 60, "relative_energy_ev": 0.142}
{"c1_c2_n4_c5_angle_degrees": 120, "relative_energy_ev": 0.041}
{"c1_c2_n4_c5_angle_degrees": 180, "relative_energy_ev": 0.012}